**Bond dissociation enthalpies of COCC1NC1[N+](=O)[O-] (computed, isolated molecules, 298.15 K, ±0.5 kcal/mol)**

{"bond": "C-N", "radicals_formed": "COCC1[CH]N1 + O=[N+][O-]", "bond_dissociation_enthalpy_kcal_per_mol": 68.0}
{"bond": "C-O", "radicals_formed": "C[O] + [CH2]C1NC1[N+](=O)[O-]", "bond_dissociation_enthalpy_kcal_per_mol": 82.7}
{"bond": "C-O", "radicals_formed": "[CH3] + [O]CC1NC1[N+](=O)[O-]", "bond_dissociation_enthalpy_kcal_per_mol": 84.5}
{"bond": "C-C", "radicals_formed": "[CH2]OC + O=[N+]([O-])C1[CH]N1", "bond_dissociation_enthalpy_kcal_per_mol": 93.0}
{"bond": "C-H", "radicals_formed": "CO[CH]C1NC1[N+](=O)[O-] + [H]", "bond_dissociation_enthalpy_kcal_per_mol": 93.0}
{"bond": "C-H", "radicals_formed": "[CH2]OCC1NC1[N+](=O)[O-] + [H]", "bond_dissociation_enthalpy_kcal_per_mol": 96.9}
{"bond": "N-H", "radicals_formed": "COCC1[N]C1[N+](=O)[O-] + [H]", "bond_dissociation_enthalpy_kcal_per_mol": 100.3}
{"bond": "C-H", "radicals_formed": "COC[C]1NC1[N+](=O)[O-] + [H]", "bond_dissociation_enthalpy_kcal_per_mol": 104.8}
{"bond": "C-H", "radicals_formed": "COCC1N[C]1[N+](=O)[O-] + [H]", "bond_dissociation_enthalpy_kcal_per_mol": 105.9}